Bond strengths (calculated, gas phase, 298.15 K, ±0.019 eV)

FC(F)(F)C=CBr:

bond,radicals formed,bond dissociation enthalpy (eV)
C-F,[F] (fluorine atom) + F[C](F)C=CBr,4.977
C-H,FC(F)(F)[C]=CBr + [H] (hydrogen atom),4.964
C-H,FC(F)(F)C=[C]Br + [H] (hydrogen atom),4.760
C-C,F[C](F)F + [CH]=CBr,4.619
C-Br,[CH]=CC(F)(F)F + [Br] (bromine atom),3.476

CC(=O)OC#[N+][O-]:

bond,radicals formed,bond dissociation enthalpy (eV)
C-H,[CH2]C(=O)OC#[N+][O-] + [H] (hydrogen atom),4.271
C-C,[CH3] (methyl radical) + O=[C]OC#[N+][O-],4.270
C-O,CC([O])=O + [C]#[N+][O-],3.180
C-O,C[C]=O (acetyl radical) + [O]C#[N+][O-],1.901